Vibrations (calculated, gas phase, harmonic):

CCO[C@]1(C(N)=O)C[C@H]2NC[C@H](F)[C@H]2O1, C9H15FN2O3

Harmonic vibrations (cm^-1): 42, 53, 60, 78, 116, 151, 168, 239, 244, 251, 269, 305, 326, 335, 368, 400, 444, 458, 527, 608, 625, 634, 662, 695, 763, 796, 819, 828, 848, 879, 899, 916, 957, 976, 1017, 1036, 1066, 1074, 1087, 1094, 1102, 1122, 1131, 1142, 1177, 1189, 1194, 1232, 1254, 1286, 1301, 1312, 1320, 1326, 1345, 1357, 1360, 1399, 1404, 1413, 1435, 1487, 1495, 1498, 1506, 1534, 1538, 1603, 1770, 3036, 3046, 3052, 3065, 3076, 3086, 3091, 3109, 3126, 3134, 3136, 3141, 3469, 3601, 3743
Zero-point energy: 659 kJ/mol
Entropy at 298.15 K (vibrations below 60 cm^-1 counted as 60): 499.8 J/(mol K)
Rotational constants (GHz): 1.029, 0.431, 0.356

CCO[C@]1(C(N)=O)C[C@@H]2NC[C@H](F)[C@@H]2O1, C9H15FN2O3

Harmonic vibrations (cm^-1): 40, 61, 73, 105, 133, 138, 174, 190, 234, 255, 295, 318, 335, 367, 384, 401, 434, 490, 542, 570, 623, 639, 683, 744, 768, 794, 825, 831, 847, 862, 875, 909, 933, 971, 993, 1032, 1040, 1068, 1089, 1099, 1109, 1127, 1130, 1142, 1188, 1194, 1196, 1235, 1250, 1286, 1313, 1318, 1333, 1340, 1353, 1362, 1385, 1388, 1404, 1408, 1438, 1481, 1485, 1494, 1504, 1511, 1528, 1601, 1777, 3035, 3038, 3050, 3064, 3076, 3086, 3092, 3097, 3130, 3130, 3138, 3156, 3494, 3603, 3748
Zero-point energy: 660 kJ/mol
Entropy at 298.15 K (vibrations below 60 cm^-1 counted as 60): 493.1 J/(mol K)
Rotational constants (GHz): 0.910, 0.546, 0.449

CC(C)[C@@H]1CC[C@H](C(F)F)CC1, C10H18F2

Harmonic vibrations (cm^-1): 45, 57, 60, 162, 173, 217, 236, 249, 274, 280, 334, 356, 412, 419, 449, 466, 517, 536, 578, 642, 793, 799, 859, 890, 922, 926, 949, 968, 972, 987, 1044, 1057, 1063, 1095, 1104, 1116, 1137, 1150, 1184, 1190, 1216, 1229, 1264, 1297, 1315, 1328, 1343, 1346, 1360, 1373, 1378, 1395, 1398, 1402, 1407, 1413, 1425, 1460, 1491, 1493, 1498, 1501, 1505, 1511, 1516, 1519, 2979, 3009, 3028, 3030, 3031, 3036, 3036, 3039, 3055, 3072, 3083, 3095, 3095, 3104, 3106, 3107, 3109, 3116
Zero-point energy: 707 kJ/mol
Entropy at 298.15 K (vibrations below 60 cm^-1 counted as 60): 459.4 J/(mol K)
Rotational constants (GHz): 1.709, 0.485, 0.472

CC(C)[C@@H]1CC[C@@H](C(F)F)CC1, C10H18F2

Harmonic vibrations (cm^-1): 44, 56, 84, 138, 172, 195, 216, 226, 257, 276, 326, 377, 399, 408, 455, 472, 493, 511, 565, 734, 793, 802, 855, 883, 916, 928, 953, 967, 975, 1000, 1026, 1052, 1082, 1091, 1109, 1119, 1144, 1178, 1191, 1200, 1204, 1252, 1262, 1285, 1317, 1319, 1338, 1348, 1356, 1376, 1382, 1384, 1395, 1405, 1406, 1422, 1428, 1429, 1486, 1493, 1495, 1498, 1506, 1510, 1512, 1526, 2974, 2999, 3005, 3012, 3019, 3027, 3028, 3031, 3042, 3073, 3085, 3092, 3094, 3097, 3098, 3104, 3125, 3126
Zero-point energy: 706 kJ/mol
Entropy at 298.15 K (vibrations below 60 cm^-1 counted as 60): 461.2 J/(mol K)
Rotational constants (GHz): 2.200, 0.415, 0.381